Tautomeric equilibria (calculated, isolated molecules, 298.15 K, machine-learned potential, ±0.4 kcal/mol):

tautomer A: tautomer B, ΔH (A to B) (kcal/mol), ΔG (A to B) (kcal/mol)
C#CCC(N)CNC(=C)O: C#CCC(N)CNC(C)=O, -24.5, -26.2
C#CCC(N)CN=C(C)O: C#CCC(N)CNC(C)=O, -11.8, -13.0
C=C(C)C(N)C=C(O)OC: C=C(C)C(N)CC(=O)OC, -24.1, -24.5
C=C(C)CC(=N)C(O)O: C=C(C)CC(N)C(=O)O, -21.7, -21.1
C=C(C)CC(N)=C(O)O: C=C(C)CC(N)C(=O)O, -21.2, -20.8
C=C(C)C=C(N)C(O)O: C=C(C)CC(N)C(=O)O, -19.5, -19.4
C=CCC(N)C=C(O)O: C=CCC(N)CC(=O)O, -20.8, -20.6